**Bond lengths and angles of C(=N\c1ncncn1)/[C@H]1CCC[C@H]2CSCS[C@H]21, computed (gas phase, atoms numbered as in the SMILES, hydrogens last)**

| bond | length (Å) |
| --- | --- |
| C1=N2 | 1.272 |
| N2-C3 | 1.395 |
| C3:N4 | 1.336 |
| N4:C5 | 1.327 |
| C5:N6 | 1.334 |
| N6:C7 | 1.330 |
| C7:N8 | 1.330 |
| C1-C9 | 1.496 |
| C9-C10 | 1.521 |
| C10-C11 | 1.523 |
| C11-C12 | 1.523 |
| C12-C13 | 1.528 |
| C13-C14 | 1.536 |
| C14-S15 | 1.805 |
| S15-C16 | 1.813 |
| C16-S17 | 1.822 |
| S17-C18 | 1.821 |
| N8:C3 | 1.337 |
| C18-C9 | 1.534 |
| C18-C13 | 1.532 |

| angle | value (degrees) |
| --- | --- |
| N2-C1-C9 | 122.1 |
| C1-N2-C3 | 117.0 |
| N2-C3-N4 | 116.2 |
| N2-C3-N8 | 118.6 |
| N4-C3-N8 | 125.2 |
| C3-N4-C5 | 114.2 |
| N4-C5-N6 | 126.4 |
| C5-N6-C7 | 113.6 |
| N6-C7-N8 | 126.2 |
| C7-N8-C3 | 114.3 |
| C1-C9-C10 | 114.0 |
| C1-C9-C18 | 110.0 |
| C10-C9-C18 | 113.2 |
| C9-C10-C11 | 109.7 |